# Computed bond dissociation enthalpies of CC(CN(C)C)OC(=O)CB(O)O (isolated molecules, 298.15 K, machine-learned potential, ±2 kJ/mol)

| bond | radicals formed | bond dissociation enthalpy (kJ/mol) |
| --- | --- | --- |
| B-O | CC(CN(C)C)OC(=O)C[B]O + [OH] | 605.7 |
| O-H | CC(CN(C)C)OC(=O)CB([O])O + [H] | 496.7 |
| C-B | [CH2]C(=O)OC(C)CN(C)C + O[B]O | 443.3 |
| C-H | [CH2]C(CN(C)C)OC(=O)CB(O)O + [H] | 421.1 |
| C-O | CC([O])CN(C)C + O=[C]CB(O)O | 418.9 |
| C-H | C[C](CN(C)C)OC(=O)CB(O)O + [H] | 417.0 |
| C-H | CC(CN(C)C)OC(=O)[CH]B(O)O + [H] | 393.7 |
| C-C | CC(CN(C)C)O[C]=O + [CH2]B(O)O | 393.4 |
| C-H | [CH2]N(C)CC(C)OC(=O)CB(O)O + [H] | 391.7 |
| C-O | C[CH]CN(C)C + [O]C(=O)CB(O)O | 386.4 |
| C-H | CC([CH]N(C)C)OC(=O)CB(O)O + [H] | 384.1 |
| C-C | [CH3] + CN(C)C[CH]OC(=O)CB(O)O | 381.9 |
| C-C | C[CH]OC(=O)CB(O)O + [CH2]N(C)C | 340.2 |
| C-N | [CH2]C(C)OC(=O)CB(O)O + C[N]C | 337.8 |
| C-N | C[N]CC(C)OC(=O)CB(O)O + [CH3] | 320.4 |